## Enthalpies of isomers of C8H10 (computed, gas phase, 298.15 K, machine-learned potential, ±0.8 kJ/mol)

| isomer | ΔH relative to the lowest isomer listed (kJ/mol) |
| --- | --- |
| C#C/C=C(\C)CC=C | 1 |
| C#C/C=C(/C)CC=C | 0 |